Tautomers (calculated, gas phase, 298.15 K, machine-learned potential, ±3 kJ/mol)

tautomer A                        tautomer B                        ΔH (A to B) (kJ/mol)  ΔG (A to B) (kJ/mol)
CC(=O)CC=Cc1cccc(O)c1             CC(=O)C=CC=C1C=CCC(=O)C1          66.7                  66.4
CC(=O)CC=Cc1cccc(O)c1             C=C(O)CC=CC1=CC(=O)CC=C1          115.6                 115.4
CC(=O)CC=Cc1cccc(O)c1             C=C(O)C=CC=C1C=CCC(=O)C1          107.3                 108.9
CC(=O)CC=Cc1cccc(O)c1             CC(O)=CC=CC1=CC=CC(=O)C1          81.1                  80.8
CC(=O)CC=Cc1cccc(S(C)(=O)=O)c1    CC(=O)C=CCc1cccc(S(C)(=O)=O)c1    4.2                   2.9
CC(=O)CC=Cc1cccc(S(C)(=O)=O)c1    CC(O)=CC=Cc1cccc(S(C)(=O)=O)c1    21.5                  20.0
CC(=O)CC=Cc1cccc(S(C)(=O)=O)c1    C=C(O)C=CCc1cccc(S(C)(=O)=O)c1    44.9                  45.9
CC(=O)CC=Cc1cccc(S(C)(=O)=O)c1    C=C(O)CC=Cc1cccc(S(C)(=O)=O)c1    48.3                  47.5
CC(=O)CC=Cc1cccc([N+](=O)[O-])c1  CC(=O)C=CCc1cccc([N+](=O)[O-])c1  3.4                   6.3
CC(=O)CC=Cc1cccc([N+](=O)[O-])c1  C=C(O)C=CCc1cccc([N+](=O)[O-])c1  44.2                  49.3
CC(=O)CC=Cc1cccc([N+](=O)[O-])c1  C=C(O)CC=Cc1cccc([N+](=O)[O-])c1  47.5                  50.8
CC(=O)CC=Cc1cccc([N+](=O)[O-])c1  CC(O)=CC=Cc1cccc([N+](=O)[O-])c1  19.8                  22.2